## Conformers, calculated (isolated molecules, atoms numbered as in the SMILES, hydrogens last, ±0.1 kcal/mol)

### CC(=O)N(C(=O)N1CC[C@H]2OCCC[C@H]2C1)[C@@H]1CC[C@@H]2[C@@H](C)[C@@H]21

| conformer | shape | energy above the lowest (kcal/mol) |
| --- | --- | --- |
| 1 | C1-C2-N4-C5 -20°; C2-N4-C5-O6 -80°; N4-C5-N7-C8 6°; C2-N4-C17-C18 -74°; C9 on C10 equatorial; C16 on C15 axial | 0.00 |
| 2 | C1-C2-N4-C5 -19°; C2-N4-C5-O6 -96°; N4-C5-N7-C8 -173°; C2-N4-C17-C18 -70° | 4.90 |
| 3 | C1-C2-N4-C5 18°; C2-N4-C5-O6 67°; N4-C5-N7-C8 4°; C2-N4-C17-C18 -74° | 4.99 |
| 4 | C1-C2-N4-C5 17°; C2-N4-C5-O6 97°; N4-C5-N7-C8 -15°; C2-N4-C17-C18 -172° | 5.75 |

### CC(=O)N(C(=O)N1CCCOC1)c1cc[nH]c1C(=O)O

| conformer | shape | energy above the lowest (kcal/mol) |
| --- | --- | --- |
| 1 | C1-C2-N4-C5 174°; C2-N4-C5-O6 -124°; N4-C5-N7-C8 -173°; C2-N4-C13-C14 67°; N16-C17-C18-O19 -1° | 0.00 |
| 2 | C1-C2-N4-C5 1°; C2-N4-C5-O6 118°; N4-C5-N7-C8 177°; C2-N4-C13-C14 -33°; N16-C17-C18-O19 177° | 1.44 |
| 3 | C1-C2-N4-C5 -15°; C2-N4-C5-O6 -29°; N4-C5-N7-C8 174°; C2-N4-C13-C14 -52°; N16-C17-C18-O19 180° | 1.65 |
| 4 | C1-C2-N4-C5 -14°; C2-N4-C5-O6 -31°; N4-C5-N7-C8 -34°; C2-N4-C13-C14 -52°; N16-C17-C18-O19 177° | 2.70 |

### CC(=O)N(C(=O)N[C@]12C[C@H](Br)C[C@H]1[C@H](B(O)O)CS2)c1nn[nH]n1

| conformer | shape | energy above the lowest (kcal/mol) |
| --- | --- | --- |
| 1 | C1-C2-N4-C5 -179°; C2-N4-C5-O6 -176°; N4-C5-N7-C8 -172°; C5-N7-C8-C9 -57°; C13-C14-B15-O16 -156°; hydrogen bond N7-H···O3 1.82 Å | 0.00 |
| 2 | C1-C2-N4-C5 -4°; C2-N4-C5-O6 -16°; N4-C5-N7-C8 -174°; C5-N7-C8-C9 -60°; C13-C14-B15-O16 -38° | 4.11 |
| 3 | C1-C2-N4-C5 -1°; C2-N4-C5-O6 -24°; N4-C5-N7-C8 -174°; C5-N7-C8-C9 -60°; C13-C14-B15-O16 157°; hydrogen bond N7-H···N21 2.19 Å | 5.24 |
| 4 | C1-C2-N4-C5 -2°; C2-N4-C5-O6 -30°; N4-C5-N7-C8 175°; C5-N7-C8-C9 -63°; C13-C14-B15-O16 -178°; hydrogen bond N7-H···N21 2.12 Å | 6.19 |
| 5 | C1-C2-N4-C5 175°; C2-N4-C5-O6 -102°; N4-C5-N7-C8 -175°; C5-N7-C8-C9 62°; C13-C14-B15-O16 -60°; hydrogen bond O16-H···N21 2.09 Å | 8.92 |

### CC(=O)N(C(=O)N[C@]12C[C@H](Br)C[C@@H]1[C@H](B(O)O)CS2)c1nn[nH]n1

| conformer | shape | energy above the lowest (kcal/mol) |
| --- | --- | --- |
| 1 | C1-C2-N4-C5 180°; C2-N4-C5-O6 178°; N4-C5-N7-C8 179°; C5-N7-C8-C9 -71°; C13-C14-B15-O16 -112°; hydrogen bond N7-H···O3 1.82 Å | 0.00 |
| 2 | C1-C2-N4-C5 2°; C2-N4-C5-O6 3°; N4-C5-N7-C8 178°; C5-N7-C8-C9 -72°; C13-C14-B15-O16 -128° | 2.71 |
| 3 | C1-C2-N4-C5 15°; C2-N4-C5-O6 19°; N4-C5-N7-C8 -171°; C5-N7-C8-C9 -64°; C13-C14-B15-O16 114°; hydrogen bond N7-H···O17 1.96 Å | 3.72 |
| 4 | C1-C2-N4-C5 -6°; C2-N4-C5-O6 -30°; N4-C5-N7-C8 179°; C5-N7-C8-C9 -74°; C13-C14-B15-O16 41°; hydrogen bond N7-H···O16 2.13 Å | 6.47 |
| 5 | C1-C2-N4-C5 20°; C2-N4-C5-O6 21°; N4-C5-N7-C8 -169°; C5-N7-C8-C9 -66°; C13-C14-B15-O16 -55°; hydrogen bond N7-H···O16 1.96 Å | 7.48 |

### CC(=O)N(C(=O)N[C@]12C[C@@H](Br)C[C@H]1[C@H](B(O)O)CS2)c1nn[nH]n1

| conformer | shape | energy above the lowest (kcal/mol) |
| --- | --- | --- |
| 1 | C1-C2-N4-C5 -178°; C2-N4-C5-O6 179°; N4-C5-N7-C8 178°; C5-N7-C8-C9 56°; C13-C14-B15-O16 -96°; hydrogen bond N7-H···O3 1.82 Å | 0.00 |
| 2 | C1-C2-N4-C5 -178°; C2-N4-C5-O6 176°; N4-C5-N7-C8 174°; C5-N7-C8-C9 174°; C13-C14-B15-O16 42°; hydrogen bond N7-H···O3 1.81 Å | 1.74 |
| 3 | C1-C2-N4-C5 1°; C2-N4-C5-O6 27°; N4-C5-N7-C8 177°; C5-N7-C8-C9 168°; C13-C14-B15-O16 122°; hydrogen bond N7-H···N21 2.14 Å; hydrogen bond O17-H···O6 1.95 Å | 5.10 |
| 4 | C1-C2-N4-C5 -5°; C2-N4-C5-O6 -11°; N4-C5-N7-C8 -173°; C5-N7-C8-C9 -60°; C13-C14-B15-O16 151°; hydrogen bond N7-H···O17 2.12 Å | 5.68 |

### CC(=O)N(C(=O)N[C@]12Cc3sccc3C[C@H]1CCN2)c1nnns1

| conformer | shape | energy above the lowest (kcal/mol) |
| --- | --- | --- |
| 1 | C1-C2-N4-C5 18°; C2-N4-C5-O6 26°; N4-C5-N7-C8 -174°; C5-N7-C8-C9 -72°; C2-N4-C20-N21 170°; hydrogen bond N7-H···N21 1.90 Å; hydrogen bond N19-H···O6 2.27 Å | 0.00 |
| 2 | C1-C2-N4-C5 19°; C2-N4-C5-O6 23°; N4-C5-N7-C8 -172°; C5-N7-C8-C9 -71°; C2-N4-C20-N21 170°; hydrogen bond N7-H···N21 1.87 Å; hydrogen bond N19-H···O6 2.27 Å | 0.42 |
| 3 | C1-C2-N4-C5 -19°; C2-N4-C5-O6 -20°; N4-C5-N7-C8 175°; C5-N7-C8-C9 -67°; C2-N4-C20-N21 -169°; hydrogen bond N7-H···N21 1.85 Å; hydrogen bond N19-H···O6 2.29 Å | 0.55 |
| 4 | C1-C2-N4-C5 -19°; C2-N4-C5-O6 -19°; N4-C5-N7-C8 174°; C5-N7-C8-C9 -64°; C2-N4-C20-N21 -170°; hydrogen bond N7-H···N21 1.84 Å; hydrogen bond N19-H···O6 2.26 Å | 0.61 |
| 5 | C1-C2-N4-C5 -152°; C2-N4-C5-O6 162°; N4-C5-N7-C8 177°; C5-N7-C8-C9 -68°; C2-N4-C20-N21 23°; hydrogen bond N7-H···O3 1.81 Å; hydrogen bond N19-H···O6 2.30 Å | 1.58 |